Calculated bond dissociation enthalpies (gas phase, 298.15 K, from a machine-learned potential, ±2 kJ/mol):

NCC1CCN(N)CC1:

bond: radicals formed, bond dissociation enthalpy (kJ/mol)
C-N: [NH2] + [CH2]C1CCN(N)CC1, 359
C-C: [CH2]N + NN1CC[CH]CC1, 342
N-N: NCC1CC[N]CC1 + [NH2], 269
N-H: [NH]CC1CCN(N)CC1 + [H], 414
C-H: N[CH]C1CCN(N)CC1 + [H], 386
C-H: NC[C]1CCN(N)CC1 + [H], 411
C-H: NCC1[CH]CN(N)CC1 + [H], 421
C-H: NCC1C[CH]N(N)CC1 + [H], 389
N-H: [NH]N1CCC(CN)CC1 + [H], 339

NCC1CCN(O)CC1:

C-N: [NH2] + [CH2]C1CCN(O)CC1, 358
C-C: [CH2]N + ON1CC[CH]CC1, 342
N-O: NCC1CC[N]CC1 + [OH], 266
N-H: [NH]CC1CCN(O)CC1 + [H], 415
C-H: N[CH]C1CCN(O)CC1 + [H], 386
C-H: NC[C]1CCN(O)CC1 + [H], 408
C-H: NCC1[CH]CN(O)CC1 + [H], 418
C-H: NCC1C[CH]N(O)CC1 + [H], 399
O-H: NCC1CCN([O])CC1 + [H], 312

NCC1CCN(S)CC1:

C-N: [NH2] + [CH2]C1CCN(S)CC1, 359
C-C: [CH2]N + SN1CC[CH]CC1, 343
N-S: NCC1CC[N]CC1 + [SH], 265
N-H: [NH]CC1CCN(S)CC1 + [H], 415
C-H: N[CH]C1CCN(S)CC1 + [H], 386
C-H: NC[C]1CCN(S)CC1 + [H], 409
C-H: NCC1[CH]CN(S)CC1 + [H], 420
C-H: NCC1C[CH]N(S)CC1 + [H], 391
S-H: NCC1CCN([S])CC1 + [H], 294